# Calculated reaction thermochemistry (isolated molecules, 298.15 K, ±3 kJ/mol)

| reaction | type | ΔH (kJ/mol) | ΔG (kJ/mol) | log10 K |
| --- | --- | --- | --- | --- |
| C=Cc1cnc(C(C)(C)C)cn1 + O (water) → CC(C)(C)c1cnc(CCO)cn1 | addition of water to the C=C bond | -37.0 | 11.3 | -2.0 |
| C=Cc1cnc(C(C)(C)C)cn1 + O[N+](=O)[O-] (nitric acid) → C=Cc1ncc(C(C)(C)C)nc1[N+](=O)[O-] + O (water) | nitration of the aromatic ring with nitric acid | -106.3 | -101.2 | 17.7 |
| C=Cc1cnc(C(F)(F)F)cn1 + Cl (hydrogen chloride) → FC(F)(F)c1cnc(CCCl)cn1 | addition of hydrogen chloride to the C=C bond | -54.6 | -9.5 | 1.7 |
| C=Cc1cnc(C(F)(F)F)cn1 + [H][H] (hydrogen) → CCc1cnc(C(F)(F)F)cn1 | hydrogenation of the C=C bond | -120.5 | -85.6 | 15.0 |
| C=Cc1cnc(C(N)=O)cn1 + O[N+](=O)[O-] (nitric acid) → C=Cc1cnc(C(N)=O)c([N+](=O)[O-])n1 + O (water) | nitration of the aromatic ring with nitric acid | -88.0 | -81.8 | 14.3 |
| C=Cc1cnc(C(N)=O)cn1 + Cl (hydrogen chloride) → CC(Cl)c1cnc(C(N)=O)cn1 | addition of hydrogen chloride to the C=C bond | -55.3 | -10.5 | 1.8 |
| C=Cc1cnc(CN)cn1 + O[N+](=O)[O-] (nitric acid) → C=Cc1ncc(CN)nc1[N+](=O)[O-] + O (water) | nitration of the aromatic ring with nitric acid | -105.8 | -100.1 | 17.5 |
| C=Cc1cnc(CN)cn1 + Br (hydrogen bromide) → NCc1cnc(CCBr)cn1 | addition of hydrogen bromide to the C=C bond | -67.0 | -20.8 | 3.7 |
| C=Cc1cnc(CO)cn1 + Cl (hydrogen chloride) → OCc1cnc(CCCl)cn1 | addition of hydrogen chloride to the C=C bond | -54.9 | -10.7 | 1.9 |
| C=Cc1cnc(CO)cn1 + O[N+](=O)[O-] (nitric acid) → C=Cc1ncc(CO)nc1[N+](=O)[O-] + O (water) | nitration of the aromatic ring with nitric acid | -98.7 | -94.2 | 16.5 |
| C=Cc1cnc(Cc2ccccc2)cn1 + Br (hydrogen bromide) → BrCCc1cnc(Cc2ccccc2)cn1 | addition of hydrogen bromide to the C=C bond | -64.7 | -18.1 | 3.2 |
| C=Cc1cnc(Cc2ccccc2)cn1 + Br (hydrogen bromide) → CC(Br)c1cnc(Cc2ccccc2)cn1 | addition of hydrogen bromide to the C=C bond | -65.8 | -20.1 | 3.5 |
| C=Cc1cnc(Cl)cn1 + BrBr (bromine) → Clc1cnc(C(Br)CBr)cn1 | addition of bromine to the C=C bond | -107.5 | -59.9 | 10.5 |
| C=Cc1cnc(F)cn1 + C=CC=C (1,3-butadiene) → Fc1cnc(C2CC=CCC2)cn1 | Diels-Alder reaction with 1,3-butadiene | -159.8 | -98.8 | 17.3 |
| C=Cc1cnc(F)cn1 + Br (hydrogen bromide) → Fc1cnc(CCBr)cn1 | addition of hydrogen bromide to the C=C bond | -64.4 | -19.5 | 3.4 |